**Bond lengths and angles (computed, gas phase, atoms numbered as in the SMILES, hydrogens last)**

CS(=O)(=O)/C(O)=C/C(=O)Cc1ccncc1

bond	length (Å)
C1-S2	1.761
S2=O3	1.428
S2=O4	1.431
S2-C5	1.790
C5-O6	1.322
C5=C7	1.349
C7-C8	1.456
C8=O9	1.233
C8-C10	1.511
C10-C11	1.508
C11:C12	1.393
C12:C13	1.388
C13:N14	1.336
N14:C15	1.334
C15:C16	1.391
C16:C11	1.390

angle	value (degrees)
C1-S2-O3	108.7
C1-S2-O4	109.3
C1-S2-C5	102.0
O3-S2-O4	120.9
O3-S2-C5	107.5
O4-S2-C5	106.8
S2-C5-O6	113.5
S2-C5-C7	120.3
O6-C5-C7	126.2
C5-C7-C8	119.1
C7-C8-O9	121.4
C7-C8-C10	117.8
O9-C8-C10	120.7
C8-C10-C11	109.2

CS(=O)(=O)CC(=O)/C=C(\O)CC(=O)O

bond	length (Å)
C1-S2	1.764
S2=O3	1.431
S2=O4	1.434
S2-C5	1.791
C5-C6	1.512
C6=O7	1.238
C6-C8	1.437
C8=C9	1.360
C9-O10	1.321
C9-C11	1.491
C11-C12	1.512
C12=O13	1.200
C12-O14	1.345

angle	value (degrees)
C1-S2-O3	108.8
C1-S2-O4	108.3
C1-S2-C5	103.8
O3-S2-O4	120.0
O3-S2-C5	106.8
O4-S2-C5	108.0
S2-C5-C6	113.7
C5-C6-O7	118.1
C5-C6-C8	119.0
O7-C6-C8	122.8
C6-C8-C9	119.7
C8-C9-O10	123.5
C8-C9-C11	123.0
O10-C9-C11	113.4

CS(=O)(=O)CC(=O)/C=C(\O)CO

bond	length (Å)
C1-S2	1.763
S2=O3	1.432
S2=O4	1.433
S2-C5	1.789
C5-C6	1.510
C6=O7	1.242
C6-C8	1.432
C8=C9	1.360
C9-O10	1.322
C9-C11	1.494
C11-O12	1.409

angle	value (degrees)
C1-S2-O3	108.4
C1-S2-O4	108.5
C1-S2-C5	104.1
O3-S2-O4	120.3
O3-S2-C5	106.7
O4-S2-C5	107.6
S2-C5-C6	111.9
C5-C6-O7	118.2
C5-C6-C8	118.6
O7-C6-C8	123.2
C6-C8-C9	119.5
C8-C9-O10	123.5
C8-C9-C11	124.2
O10-C9-C11	112.3